Bond dissociation enthalpies of CN(C)c1nc([N+](=O)[O-])c[nH]1 (computed, gas phase, 298.15 K, ±0.5 kcal/mol):

bond  radicals formed                                          bond dissociation enthalpy (kcal/mol)
C-N   methyl radical ([CH3]) + C[N]c1nc([N+](=O)[O-])c[nH]1    67.7
C-N   C[N]C + O=[N+]([O-])c1c[nH][c]n1                         105.1
C-H   [CH2]N(C)c1nc([N+](=O)[O-])c[nH]1 + hydrogen atom ([H])  91.6
C-H   CN(C)c1nc([N+](=O)[O-])[c][nH]1 + hydrogen atom ([H])    122.6
N-H   CN(C)C1=NC([N+](=O)[O-])=C[N]1 + hydrogen atom ([H])     77.6
C-N   CN(C)c1n[c]c[nH]1 + O=[N+][O-]                           77.7